Computed bonds broken and formed (isolated molecules, 298.15 K, bond dissociation enthalpies in kcal/mol, ±0.5 kcal/mol):

C#CCCCC#C + N (ammonia) -> C#CCCCN + C#C (acetylene): ΔH 13.7 kcal/mol
  broken: C-C in C#CCCCC#C 125.7, N-H in N (ammonia) 107.2
  formed: C-N in C#CCCCN 86.0, C-H in C#C (acetylene) 133.2